Bonds broken and formed (computed, isolated molecules, 298.15 K, bond dissociation enthalpies in kcal/mol, ±0.6 kcal/mol):

CS(=O)(=O)C1CC(Br)C(=O)O1 + chlorine (ClCl) → hydrogen chloride (Cl) + O=C1OC(S(=O)(=O)CCl)CC1Br; broken H-C in CS(=O)(=O)C1CC(Br)C(=O)O1 105.6, Cl-Cl in chlorine (ClCl) 57.8; formed H-Cl in hydrogen chloride (Cl) 103.0, C-Cl in O=C1OC(S(=O)(=O)CCl)CC1Br 82.6; ΔH 163.4 - 185.6 = -22.2 kcal/mol